# Calculated geometry (isolated molecules, Å, at the energy minimum)

## O=[N+]([O-])c1ccc([C@H]2N[C@H]2c2ccccc2)cc1, C14H12N2O2

30
O=[N+]([O-])c1ccc([C@H]2N[C@H]2c2ccccc2)cc1
C 1.04 0.02 3.38
C -0.99 0.66 2.24
O 0.64 -4.44 -1.77
C -0.26 1.46 1.37
H 0.86 1.10 -2.84
H 1.70 2.16 0.83
C 0.51 -2.15 -2.05
H -2.83 2.52 -0.43
N -2.23 1.75 -0.18
O 1.98 -3.50 -3.20
H 1.83 -1.13 -3.38
C -1.07 -0.84 -0.84
H -1.04 2.38 -1.90
H -1.89 -0.75 -0.14
C -0.93 2.23 0.28
H -2.06 0.60 2.12
C -0.34 -0.06 3.24
H -0.92 -0.68 3.91
H 1.54 -0.54 4.15
C -0.53 -2.08 -1.14
H -0.90 -2.98 -0.68
C -0.57 0.32 -1.44
C 1.13 1.54 1.51
C 1.77 0.83 2.51
H 2.85 0.89 2.61
C -1.09 1.66 -1.10
N 1.09 -3.46 -2.36
H -0.78 3.30 0.32
C 1.02 -1.03 -2.67
C 0.47 0.21 -2.36

Rotational constants (GHz): 0.682, 0.272, 0.232

## O=[N+]([O-])c1ccc([C@H]2N[C@@H]2c2ccco2)cc1, C12H10N2O3

27
O=[N+]([O-])c1ccc([C@H]2N[C@@H]2c2ccco2)cc1
O 0.50 -3.57 4.44
N 1.42 -3.07 3.81
H -1.50 -1.23 -1.37
C 1.79 -1.02 0.72
H 1.03 0.22 -1.47
C 0.46 -0.90 0.31
C -1.03 4.16 -1.92
H -1.00 4.27 -4.09
C 0.16 -0.12 -0.92
H -1.00 -2.70 2.81
O -1.06 3.13 -1.03
C -0.54 -1.51 1.06
H 2.57 -0.55 0.14
O 2.60 -3.15 4.13
H -1.02 5.15 -1.50
C -1.05 2.26 -3.08
C -0.24 -2.22 2.21
H -1.58 -1.43 0.76
H -1.05 1.53 -3.87
C 1.09 -2.32 2.60
C -1.07 1.98 -1.75
H 3.13 -1.82 2.21
C -1.07 0.73 -0.99
N -0.96 -0.49 -1.79
H -1.69 0.72 -0.11
C 2.11 -1.73 1.87
C -1.02 3.68 -3.19

Rotational constants (GHz): 1.694, 0.169, 0.166

## O=[N+]([O-])c1ccc([C@H]2N[C@H]2c2ccncc2)cc1, C13H11N3O2

29
O=[N+]([O-])c1ccc([C@H]2N[C@H]2c2ccncc2)cc1
C 0.36 2.71 1.53
C -1.90 -1.97 -0.48
C -1.80 0.04 -1.85
C 1.71 -0.98 -0.88
C 1.07 1.95 0.61
H 1.97 -0.48 2.77
C 0.79 1.26 3.22
H 0.67 1.00 4.27
C -0.42 0.03 -1.75
O -4.59 -1.85 -0.74
H -2.50 -2.73 -0.00
O -4.51 -0.06 -1.95
H -0.02 -2.74 0.17
C 0.23 -0.96 -1.02
H 1.17 2.27 -0.42
H 0.17 0.79 -2.23
H -2.33 0.79 -2.41
C -2.52 -0.96 -1.21
C 1.67 0.77 1.04
N 0.21 2.39 2.82
C 2.42 -0.12 0.13
N -3.98 -0.96 -1.31
H 3.31 -0.56 0.55
N 2.44 0.22 -1.30
C 1.52 0.43 2.38
H 3.33 -0.03 -1.71
H -0.12 3.64 1.22
H 2.18 -1.94 -1.07
C -0.52 -1.96 -0.39

Rotational constants (GHz): 0.685, 0.267, 0.231

## O=[N+]([O-])c1ccc([C@H]2N[C@@H]2c2ccncc2)cc1, C13H11N3O2

29
O=[N+]([O-])c1ccc([C@H]2N[C@@H]2c2ccncc2)cc1
C -3.25 -1.78 -2.91
H -3.44 -4.14 -0.70
N 4.44 2.83 1.12
C -2.47 -2.26 -0.36
C -1.37 0.01 -0.19
H 2.27 -1.12 0.23
H 4.32 0.28 0.38
C -2.13 -1.03 -0.92
H -3.58 -1.61 -3.92
H 1.96 3.59 1.69
C 2.01 2.56 1.37
C -0.27 -0.39 0.74
C 0.95 0.45 0.87
C -3.18 -3.18 -1.12
O 5.50 2.31 0.81
C -2.54 -0.79 -2.23
C 0.86 1.78 1.29
H -2.32 0.15 -2.72
N -1.52 0.16 1.27
O 4.31 3.98 1.49
H -0.10 2.18 1.56
N -3.57 -2.96 -2.38
H -0.11 -1.46 0.83
C 3.35 0.68 0.63
C 2.20 -0.09 0.55
C 3.23 2.00 1.03
H -2.18 -2.52 0.65
H -1.25 0.95 -0.70
H -2.10 -0.58 1.63

Rotational constants (GHz): 1.481, 0.147, 0.145